Computed interaction energies of COCCBr and CSC (dimethyl sulfide), Br···H (gas phase, molecules kept rigid in the shapes that they have in contact, zero with the same shapes far apart, ±0.4 kJ/mol)

distance (Å): interaction energy (kJ/mol)
2.77: -10
2.97: -16
3.17: -18
3.37: -17
3.57: -15
3.87: -12
4.17: -9
4.67: -5
5.17: -3
6.17: -1
7.17: -1
9.17: 0